Computed positions (Å), relaxed positions (Å), forces (kcal/mol/Å, ±0.2) and work on the way back, half of force times distance (kcal/mol), distorted molecules. Atoms in the order of the SMILES, hydrogens last

## C=C[C@@H](OC/C=C\CC(=O)O)c1ccco1

atom  x (Å)   y (Å)   z (Å)   x0 (Å)  y0 (Å)  z0 (Å)  Fx (kcal/mol/Å)  Fy (kcal/mol/Å)  Fz (kcal/mol/Å)  work (kcal/mol)
C1    -0.641  0.918   3.670   -0.656  0.855   3.712   -59.9            -41.3            94.3             3.7
C2    -0.158  0.708   2.493   -0.149  0.770   2.486   11.9             21.5             -36.6            0.8
C3    -0.736  -0.180  1.472   -0.681  -0.167  1.448   27.6             -9.8             -20.5            0.9
O4    -1.034  0.691   0.293   -1.090  0.648   0.338   -25.8            -43.4            36.2             2.5
C5    -1.762  -0.098  -0.710  -1.777  -0.084  -0.684  -9.0             -25.7            71.9             0.8
C6    -1.919  0.798   -1.799  -1.957  0.832   -1.854  -59.3            79.0             -101.0           5.2
C7    -0.978  1.235   -2.674  -0.949  1.206   -2.647  8.5              -39.9            29.0             1.1
C8    0.448   0.721   -2.552  0.476   0.758   -2.502  6.7              3.8              -9.0             -0.1
C9    1.300   1.754   -1.863  1.360   1.809   -1.840  33.6             46.2             48.5             2.8
O10   2.286   2.271   -2.309  2.340   2.267   -2.361  1.9              -10.5            -26.0            0.7
O11   1.006   2.174   -0.558  0.991   2.182   -0.607  -35.2            -41.2            -37.0            1.0
C12   0.316   -1.214  1.035   0.341   -1.171  1.027   -8.2             53.8             11.1             1.0
C13   1.610   -1.002  0.674   1.642   -1.068  0.647   -67.9            -191.8           -1.1             5.3
C14   2.100   -2.438  0.321   2.067   -2.392  0.310   -93.5            113.9            42.4             3.9
C15   1.046   -3.188  0.524   0.994   -3.195  0.515   -69.0            -85.0            12.0             2.0
O16   -0.087  -2.490  0.996   -0.071  -2.469  0.950   37.4             -18.5            -18.7            0.5
H17   -1.476  0.228   4.070   -1.497  0.247   4.017   24.9             27.1             -19.1            0.5
H18   -0.252  1.530   4.490   -0.238  1.531   4.444   4.0              2.6              -20.0            0.5
H19   0.615   1.364   2.182   0.692   1.382   2.186   20.8             5.8              -13.0            0.8
H20   -1.582  -0.730  1.926   -1.551  -0.704  1.837   -3.0             10.6             -18.2            0.9
H21   -2.769  -0.441  -0.247  -2.736  -0.425  -0.291  37.6             12.2             -18.9            1.1
H22   -1.124  -0.976  -0.874  -1.190  -0.964  -0.958  -9.1             1.0              -10.6            0.8
H23   -2.953  1.309   -2.048  -2.943  1.243   -2.025  42.8             -30.7            24.3             1.5
H24   -1.182  1.941   -3.475  -1.147  1.915   -3.442  -2.1             -2.9             7.8              0.1
H25   0.589   -0.191  -1.931  0.540   -0.147  -1.894  -13.0            8.1              -11.1            0.3
H26   0.903   0.556   -3.556  0.915   0.554   -3.474  -6.7             2.3              18.9             0.7
H27   0.170   1.690   -0.308  0.185   1.704   -0.328  17.8             13.2             5.3              0.2
H28   2.136   -0.212  0.556   2.222   -0.162  0.609   71.9             121.3            -11.2            5.8
H29   3.010   -2.650  0.030   3.038   -2.700  -0.030  96.5             -29.4            -33.5            3.1
H30   0.800   -4.307  0.418   0.831   -4.251  0.410   17.6             48.0             3.8              1.6

Sum of the work: 50.4 kcal/mol. Energy above the relaxed shape: 50.6 kcal/mol

## COCC1=C[C@@H]1N(C)C

atom  x (Å)   y (Å)   z (Å)   x0 (Å)  y0 (Å)  z0 (Å)  Fx (kcal/mol/Å)  Fy (kcal/mol/Å)  Fz (kcal/mol/Å)  work (kcal/mol)
C1    0.311   2.503   0.443   0.285   2.513   0.422   -38.8            11.1             -26.7            0.8
O2    0.990   2.134   -0.742  0.996   2.139   -0.745  11.3             3.6              6.4              0.0
C3    0.150   1.644   -1.732  0.137   1.641   -1.745  -10.3            -10.7            -7.1             0.1
C4    -0.535  0.387   -1.329  -0.538  0.383   -1.341  -19.2            -28.4            0.6              0.1
C5    -1.614  -0.362  -1.248  -1.594  -0.365  -1.237  53.6             12.3             8.9              0.6
C6    -0.356  -0.992  -0.717  -0.327  -0.948  -0.703  3.8              37.0             18.0             1.0
N7    -0.111  -1.008  0.757   -0.114  -1.025  0.724   8.8              -18.9            -38.2            0.8
C8    -0.672  -2.252  1.255   -0.691  -2.248  1.254   -11.7            -2.4             19.0             0.1
C9    1.346   -0.985  1.007   1.311   -0.968  1.015   -36.6            47.4             24.3             1.1
H10   1.035   2.967   1.056   1.009   2.957   1.100   16.1             6.6              19.4             0.2
H11   -0.181  1.646   0.917   -0.183  1.647   0.895   5.0              2.5              0.8              0.0
H12   -0.479  3.277   0.195   -0.484  3.255   0.183   15.2             -17.2            6.6              0.1
H13   -0.616  2.370   -2.030  -0.616  2.390   -2.015  1.2              3.4              1.6              0.0
H14   0.775   1.433   -2.599  0.765   1.451   -2.615  0.7              1.1              0.0              0.0
H15   -2.637  -0.496  -1.387  -2.642  -0.525  -1.409  -30.3            -3.7             -5.3             0.2
H16   0.167   -1.760  -1.282  0.176   -1.744  -1.266  -0.1             -5.4             0.7              0.0
H17   -0.208  -3.172  0.819   -0.232  -3.149  0.819   -7.3             12.1             3.6              0.2
H18   -1.760  -2.222  1.056   -1.759  -2.269  1.042   12.8             -7.2             0.4              0.2
H19   -0.550  -2.282  2.357   -0.550  -2.282  2.333   0.3              -2.7             -12.9            0.2
H20   1.878   -1.808  0.645   1.857   -1.820  0.581   18.2             -34.8            -20.3            0.7
H21   1.741   -0.048  0.602   1.728   -0.048  0.610   1.5              -6.1             0.4              0.0
H22   1.447   -0.963  2.092   1.464   -0.982  2.095   5.8              0.3              0.2              0.0

Sum of the work: 6.4 kcal/mol. Energy above the relaxed shape: 6.5 kcal/mol